**Computed enthalpies of isomers (isolated molecules, 298.15 K)**

C9H16O2S2 (±0.2 kcal/mol)

{"isomer": "COC(=O)[C@H]1SC[C@H](C)C[C@H]1SC", "enthalpy_above_the_lowest_of_these_kcal_per_mol": 2.5}
{"isomer": "COC(=O)[C@H]1SC[C@@H](C)C[C@@H]1SC", "enthalpy_above_the_lowest_of_these_kcal_per_mol": 2.5}
{"isomer": "COC(=O)[C@H]1SC[C@H](C)C[C@@H]1SC", "enthalpy_above_the_lowest_of_these_kcal_per_mol": 1.7}
{"isomer": "COC(=O)[C@H]1SC[C@@H](C)C[C@H]1SC", "enthalpy_above_the_lowest_of_these_kcal_per_mol": 0.0}

C6H14BN5O2 (±0.6 kcal/mol)

{"isomer": "CN(C)c1nn[nH]c1CB(O)OCN", "enthalpy_above_the_lowest_of_these_kcal_per_mol": 18.4}
{"isomer": "CC(C)OB(O)n1nnc(N(C)C)n1", "enthalpy_above_the_lowest_of_these_kcal_per_mol": 0.0}

C7H9NO3 (±0.2 kcal/mol)

{"isomer": "C=C[C@H]1C[C@H](C(N)=O)OC1=O", "enthalpy_above_the_lowest_of_these_kcal_per_mol": 0.0}
{"isomer": "C=C[C@H]1C[C@@H](C(N)=O)OC1=O", "enthalpy_above_the_lowest_of_these_kcal_per_mol": 0.3}

C11H19NO (±0.2 kcal/mol)

{"isomer": "NC(=O)[C@@]12CCCC[C@H]1CCCC2", "enthalpy_above_the_lowest_of_these_kcal_per_mol": 0.0}
{"isomer": "NC(=O)[C@@]12CCCC[C@@H]1CCCC2", "enthalpy_above_the_lowest_of_these_kcal_per_mol": 0.8}

C10H14N2O2S (±0.2 kcal/mol)

{"isomer": "O=C(C[C@@H]1CC[C@H](O)CC1)c1ncns1", "enthalpy_above_the_lowest_of_these_kcal_per_mol": 1.9}
{"isomer": "O=C(C[C@@H]1CC[C@@H](O)CC1)c1ncns1", "enthalpy_above_the_lowest_of_these_kcal_per_mol": 0.0}

C7H12N6O2 (±0.2 kcal/mol)

{"isomer": "NNc1ncnnc1O[C@H](O)[C@H]1CCN1", "enthalpy_above_the_lowest_of_these_kcal_per_mol": 0.3}
{"isomer": "NNc1ncnnc1O[C@H](O)[C@@H]1CCN1", "enthalpy_above_the_lowest_of_these_kcal_per_mol": 0.0}

C9H11NO3S (±0.6 kcal/mol)

{"isomer": "C=Cc1cccc(S(=O)(=O)NCO)c1", "enthalpy_above_the_lowest_of_these_kcal_per_mol": 34.0}
{"isomer": "CS(=O)(=O)c1cccc(C(=O)CN)c1", "enthalpy_above_the_lowest_of_these_kcal_per_mol": 25.1}
{"isomer": "NCCC(=O)OC(=O)Cc1cccs1", "enthalpy_above_the_lowest_of_these_kcal_per_mol": 11.1}
{"isomer": "CS(=O)(=O)[C@H]1N[C@@H]1Oc1ccccc1", "enthalpy_above_the_lowest_of_these_kcal_per_mol": 56.0}
{"isomer": "C#Cc1cc(OCC)[nH]c1S(C)(=O)=O", "enthalpy_above_the_lowest_of_these_kcal_per_mol": 73.7}
{"isomer": "CC(=O)OCN(C=O)Cc1cccs1", "enthalpy_above_the_lowest_of_these_kcal_per_mol": 8.7}
{"isomer": "CC(=O)Nc1cccc(S(C)(=O)=O)c1", "enthalpy_above_the_lowest_of_these_kcal_per_mol": 9.9}
{"isomer": "CS(=O)(=O)[C@H](O)/C=C/c1ccncc1", "enthalpy_above_the_lowest_of_these_kcal_per_mol": 37.8}
{"isomer": "CS(=O)(=O)CC(=O)Cc1ccncc1", "enthalpy_above_the_lowest_of_these_kcal_per_mol": 26.6}
{"isomer": "COC(=O)Nc1cccc(SC)c1O", "enthalpy_above_the_lowest_of_these_kcal_per_mol": 0.0}
{"isomer": "CC(=O)NCC(=O)[C@H](O)c1cccs1", "enthalpy_above_the_lowest_of_these_kcal_per_mol": 13.3}
{"isomer": "CS(=O)(=O)CNc1cccc(C=O)c1", "enthalpy_above_the_lowest_of_these_kcal_per_mol": 27.9}

C6H14N4O3 (±0.2 kcal/mol)

{"isomer": "COC(=O)[C@H]1CC[C@](NN)(NO)N1", "enthalpy_above_the_lowest_of_these_kcal_per_mol": 0.0}
{"isomer": "COC(=O)[C@H]1CC[C@@](NN)(NO)N1", "enthalpy_above_the_lowest_of_these_kcal_per_mol": 1.1}